Conformers, computed (gas phase, atoms numbered as in the SMILES, hydrogens last, ±0.004 eV):

NC/C=C/C=C\c1ccco1:

{"conformer": "1", "shape": "H12-N1-C2-C3 -59°; N1-C2-C3-C4 0°; C3-C4-C5-C6 -180°; C5-C6-C7-C8 179°", "relative_energy_ev": 0.000}
{"conformer": "2", "shape": "H12-N1-C2-C3 177°; N1-C2-C3-C4 124°; C3-C4-C5-C6 180°; C5-C6-C7-C8 -180°", "relative_energy_ev": 0.006}
{"conformer": "3", "shape": "H12-N1-C2-C3 65°; N1-C2-C3-C4 6°; C3-C4-C5-C6 180°; C5-C6-C7-C8 179°", "relative_energy_ev": 0.026}
{"conformer": "4", "shape": "H12-N1-C2-C3 -176°; N1-C2-C3-C4 4°; C3-C4-C5-C6 -173°; C5-C6-C7-C8 21°", "relative_energy_ev": 0.045}
{"conformer": "5", "shape": "H12-N1-C2-C3 176°; N1-C2-C3-C4 123°; C3-C4-C5-C6 -174°; C5-C6-C7-C8 24°", "relative_energy_ev": 0.050}

NC/C=C\C=C/c1ccco1:

{"conformer": "1", "shape": "H12-N1-C2-C3 62°; N1-C2-C3-C4 113°; C3-C4-C5-C6 -180°; C5-C6-C7-C8 180°", "relative_energy_ev": 0.000}
{"conformer": "2", "shape": "H12-N1-C2-C3 176°; N1-C2-C3-C4 124°; C3-C4-C5-C6 179°; C5-C6-C7-C8 179°", "relative_energy_ev": 0.003}
{"conformer": "3", "shape": "H12-N1-C2-C3 176°; N1-C2-C3-C4 122°; C3-C4-C5-C6 170°; C5-C6-C7-C8 -23°", "relative_energy_ev": 0.029}
{"conformer": "4", "shape": "H12-N1-C2-C3 -62°; N1-C2-C3-C4 -115°; C3-C4-C5-C6 -170°; C5-C6-C7-C8 23°", "relative_energy_ev": 0.030}
{"conformer": "5", "shape": "H12-N1-C2-C3 52°; N1-C2-C3-C4 70°; C3-C4-C5-C6 176°; C5-C6-C7-C8 178°", "relative_energy_ev": 0.051}

C#CCOC(=O)[C@@H](N)SC:

{"conformer": "1", "shape": "C2-C3-O4-C5 -179°; C3-O4-C5-O6 -3°; O4-C5-C7-N8 144°; C5-C7-N8-H15 46°; C5-C7-S9-C10 -67°", "relative_energy_ev": 0.000}
{"conformer": "2", "shape": "C2-C3-O4-C5 -178°; C3-O4-C5-O6 -3°; O4-C5-C7-N8 156°; C5-C7-N8-H15 42°; C5-C7-S9-C10 84°", "relative_energy_ev": 0.030}
{"conformer": "3", "shape": "C2-C3-O4-C5 179°; C3-O4-C5-O6 2°; O4-C5-C7-N8 -33°; C5-C7-N8-H15 173°; C5-C7-S9-C10 72°", "relative_energy_ev": 0.052}
{"conformer": "4", "shape": "C2-C3-O4-C5 79°; C3-O4-C5-O6 4°; O4-C5-C7-N8 -34°; C5-C7-N8-H15 55°; C5-C7-S9-C10 69°", "relative_energy_ev": 0.055}
{"conformer": "5", "shape": "C2-C3-O4-C5 83°; C3-O4-C5-O6 0°; O4-C5-C7-N8 156°; C5-C7-N8-H15 41°; C5-C7-S9-C10 83°", "relative_energy_ev": 0.056}

F[C@H]1CC[C@H](C2CC2)CC1:

{"conformer": "1", "shape": "C4-C5-C6-C7 83°; F1 on C2 equatorial; C6 on C5 equatorial", "relative_energy_ev": 0.000}
{"conformer": "2", "shape": "C4-C5-C6-C7 153°; F1 on C2 axial; C6 on C5 axial", "relative_energy_ev": 0.055}
{"conformer": "3", "shape": "C4-C5-C6-C7 -152°; F1 on C2 equatorial; C6 on C5 equatorial", "relative_energy_ev": 0.074}
{"conformer": "4", "shape": "C4-C5-C6-C7 -124°; F1 on C2 axial; C6 on C5 axial", "relative_energy_ev": 0.184}
{"conformer": "5", "shape": "C4-C5-C6-C7 150°", "relative_energy_ev": 0.242}

C=CC(C=C)OC/C=C/c1cccs1:

{"conformer": "1", "shape": "C1-C2-C3-C4 -115°; C2-C3-C4-C5 -119°; C2-C3-O6-C7 -67°; C3-O6-C7-C8 -66°; O6-C7-C8-C9 122°", "relative_energy_ev": 0.000}
{"conformer": "2", "shape": "C1-C2-C3-C4 -122°; C2-C3-C4-C5 -119°; C2-C3-O6-C7 159°; C3-O6-C7-C8 -81°; O6-C7-C8-C9 -7°", "relative_energy_ev": 0.010}
{"conformer": "3", "shape": "C1-C2-C3-C4 115°; C2-C3-C4-C5 120°; C2-C3-O6-C7 72°; C3-O6-C7-C8 -174°; O6-C7-C8-C9 -122°", "relative_energy_ev": 0.043}
{"conformer": "4", "shape": "C1-C2-C3-C4 20°; C2-C3-C4-C5 -120°; C2-C3-O6-C7 162°; C3-O6-C7-C8 -80°; O6-C7-C8-C9 -10°", "relative_energy_ev": 0.049}
{"conformer": "5", "shape": "C1-C2-C3-C4 118°; C2-C3-C4-C5 122°; C2-C3-O6-C7 79°; C3-O6-C7-C8 81°; O6-C7-C8-C9 7°", "relative_energy_ev": 0.063}